Proton affinities (calculated, gas phase, 298.15 K, machine-learned potential, ±0.6 kcal/mol)

CC(=O)NCC(=O)Nc1cccc(O)c1:

| ion formed | atom | proton affinity (kcal/mol) |
| --- | --- | --- |
| CC(=O)NCC(=[OH+])Nc1cccc(O)c1 | O | 220.3 |
| CC(=[OH+])NCC(=O)Nc1cccc(O)c1 | O | 220.1 |

C#Cc1ccc2c(SC)c[nH]c2c1:

| ion formed | atom | proton affinity (kcal/mol) |
| --- | --- | --- |
| C#Cc1ccc2c([SH+]C)c[nH]c2c1 | S | 206.1 |